# Calculated geometry and vibrations (isolated molecules, Å, at the energy minimum)

## C=Cn1c(Cl)cnc1N, C5H6ClN3

Frequencies (harmonic, cm-1): 101, 113, 197, 204, 276, 306, 351, 397, 462, 544, 604, 674, 697, 712, 756, 805, 830, 918, 978, 1008, 1065, 1094, 1202, 1257, 1300, 1341, 1354, 1460, 1499, 1581, 1591, 1658, 1696, 3178, 3212, 3278, 3279, 3531, 3639
Zero-point energy: 294.0 kJ/mol
Entropy at 298.15 K (vibrations below 60 cm^-1 counted as 60): 377.2 J/(mol K)
Rotational constants (GHz): 2.139, 1.261, 0.800

15
C=Cn1c(Cl)cnc1N C5H6ClN3
C -1.0615 1.9562 0.5169
C -1.2605 0.6441 0.3941
N -0.2674 -0.3162 0.1482
C -0.3551 -1.6696 0.4798
Cl -1.7351 -2.3146 1.2394
C 0.8063 -2.2483 0.0935
N 1.6265 -1.3045 -0.5003
C 0.9636 -0.1824 -0.4501
N 1.4375 1.0358 -0.9050
H -0.0816 2.4042 0.4797
H -1.9157 2.5913 0.6877
H -2.2455 0.2120 0.4897
H 1.0985 -3.2768 0.1978
H 2.2489 0.8833 -1.4849
H 0.7409 1.5856 -1.3866

## C=Cn1c(NO)nc2c(NC(=O)N[C@@H]3CCCNCC3)ccnc21, C15H21N7O2

Frequencies (harmonic, cm-1): 37, 44, 60, 73, 93, 99, 113, 116, 141, 156, 175, 200, 215, 236, 239, 264, 289, 293, 323, 348, 362, 375, 380, 392, 408, 427, 464, 533, 557, 572, 578, 591, 618, 629, 643, 682, 697, 704, 716, 727, 755, 758, 773, 778, 789, 809, 825, 831, 843, 889, 908, 912, 915, 945, 963, 964, 989, 1008, 1015, 1030, 1042, 1062, 1072, 1085, 1110, 1111, 1131, 1166, 1169, 1194, 1229, 1237, 1251, 1254, 1269, 1273, 1296, 1308, 1320, 1334, 1351, 1356, 1362, 1378, 1385, 1390, 1392, 1400, 1406, 1411, 1436, 1464, 1473, 1484, 1491, 1498, 1500, 1514, 1523, 1525, 1537, 1597, 1618, 1628, 1642, 1660, 1696, 1761, 3035, 3039, 3043, 3049, 3057, 3076, 3084, 3084, 3097, 3103, 3112, 3172, 3183, 3199, 3210, 3227, 3270, 3468, 3488, 3553, 3604
Zero-point energy: 988.2 kJ/mol
Entropy at 298.15 K (vibrations below 60 cm^-1 counted as 60): 619.2 J/(mol K)
Rotational constants (GHz): 0.342, 0.205, 0.140

45
C=Cn1c(NO)nc2c(NC(=O)N[C@@H]3CCCNCC3)ccnc21 C15H21N7O2
C -3.1109 3.0097 2.8211
C -3.1353 2.9723 1.4892
N -2.3474 2.1391 0.6815
C -1.8189 0.8871 0.9189
N -1.9499 0.2784 2.1475
O -1.9763 -1.1266 2.0836
N -1.1441 0.3981 -0.0916
C -1.2323 1.3704 -1.0827
C -0.7364 1.4337 -2.3863
N 0.0088 0.4482 -3.0295
C 1.1328 -0.2687 -2.5931
O 1.8390 -0.8135 -3.4240
N 1.3729 -0.2846 -1.2615
C 2.4194 -1.1615 -0.7481
C 2.0536 -2.6695 -0.8799
C 2.1917 -3.4919 0.3990
C 1.0965 -3.1803 1.4346
N 0.5830 -1.8123 1.4209
C 1.5736 -0.7617 1.6491
C 2.7625 -0.7234 0.6732
C -1.1106 2.5805 -3.1033
C -1.8966 3.5739 -2.5326
N -2.3516 3.5477 -1.2702
C -1.9921 2.4554 -0.6277
H -2.4230 2.4259 3.4136
H -3.7803 3.6815 3.3334
H -3.7650 3.6256 0.9027
H -2.7852 0.5678 2.6376
H -1.0225 -1.3935 2.0761
H 0.0523 0.5426 -4.0316
H 0.5945 -0.0678 -0.6506
H 3.2918 -0.9801 -1.3733
H 2.6790 -3.1051 -1.6575
H 1.0283 -2.7467 -1.2511
H 2.1303 -4.5523 0.1480
H 3.1817 -3.3452 0.8308
H 0.2393 -3.8295 1.2523
H 1.4527 -3.3993 2.4424
H 0.1312 -1.6426 0.5277
H 1.9418 -0.8613 2.6715
H 1.0342 0.1852 1.6021
H 3.1462 0.2976 0.6376
H 3.5762 -1.3475 1.0385
H -0.7702 2.7001 -4.1227
H -2.1646 4.4439 -3.1158

## C=Cn1c([N+](=O)[O-])cnc1N(N)C(F)(F)F, C6H6F3N5O2

Frequencies (harmonic, cm-1): 41, 51, 59, 68, 88, 134, 150, 193, 234, 259, 288, 314, 328, 358, 386, 426, 455, 490, 543, 581, 613, 637, 651, 692, 736, 750, 764, 769, 841, 885, 907, 939, 951, 973, 1045, 1072, 1170, 1176, 1218, 1257, 1289, 1293, 1318, 1336, 1362, 1368, 1413, 1442, 1502, 1518, 1560, 1595, 1693, 1694, 3174, 3247, 3275, 3285, 3477, 3590
Zero-point energy: 382.4 kJ/mol
Entropy at 298.15 K (vibrations below 60 cm^-1 counted as 60): 504.5 J/(mol K)
Rotational constants (GHz): 1.074, 0.357, 0.316

22
C=Cn1c([N+](=O)[O-])cnc1N(N)C(F)(F)F C6H6F3N5O2
C 1.9029 0.9384 1.3027
C 0.7097 1.3594 0.9093
N 0.0403 0.7574 -0.2021
C -0.4162 1.3593 -1.3591
N -0.3518 2.7605 -1.6106
O -0.7176 3.1308 -2.7165
O 0.0530 3.4910 -0.7127
C -0.9167 0.3789 -2.1689
N -0.8104 -0.8235 -1.5373
C -0.2488 -0.5622 -0.3768
N 0.0716 -1.5431 0.5799
N 0.3463 -2.8250 0.0384
C -0.8618 -1.6789 1.6493
F -1.2146 -0.4698 2.0829
F -1.9809 -2.3145 1.2923
F -0.3211 -2.3502 2.6489
H 2.3640 1.3845 2.1695
H 2.4278 0.1496 0.7860
H 0.1630 2.1514 1.3914
H -1.3447 0.4938 -3.1476
H 1.3218 -2.8364 -0.2219
H -0.2158 -2.9513 -0.7973

## C=Cn1cc(Br)c(C(C)(C)C(F)(F)F)c1O, C10H11BrF3NO

Frequencies (harmonic, cm-1): 39, 45, 68, 98, 135, 141, 156, 179, 217, 238, 254, 282, 288, 322, 330, 333, 350, 352, 376, 395, 425, 466, 516, 581, 584, 592, 629, 662, 694, 708, 722, 729, 812, 830, 877, 946, 975, 1000, 1022, 1034, 1071, 1132, 1149, 1160, 1186, 1209, 1236, 1267, 1278, 1329, 1334, 1372, 1412, 1424, 1437, 1459, 1496, 1498, 1515, 1519, 1531, 1555, 1599, 1701, 3058, 3063, 3134, 3142, 3158, 3164, 3177, 3236, 3273, 3298, 3814
Zero-point energy: 525.1 kJ/mol
Entropy at 298.15 K (vibrations below 60 cm^-1 counted as 60): 533.4 J/(mol K)
Rotational constants (GHz): 0.450, 0.374, 0.234

27
C=Cn1cc(Br)c(C(C)(C)C(F)(F)F)c1O C10H11BrF3NO
C 0.6312 -2.4033 3.7220
C 0.5284 -1.2569 3.0530
N 0.2645 -1.1524 1.6808
C -0.0005 -2.1744 0.7964
C -0.2243 -1.6161 -0.4266
Br -0.6715 -2.7072 -1.8856
C -0.0759 -0.1853 -0.3375
C -0.1606 0.9030 -1.3909
C 1.0497 1.8443 -1.3051
C -0.2245 0.3662 -2.8230
C -1.4372 1.7099 -1.1652
F -1.5899 2.6808 -2.0706
F -2.5314 0.9532 -1.2050
F -1.4442 2.3304 0.0441
C 0.2120 0.0319 0.9960
O 0.4514 1.1614 1.7009
H 0.8285 -2.3740 4.7808
H 0.5261 -3.3691 3.2523
H 0.6428 -0.2970 3.5302
H -0.0219 -3.2038 1.0976
H 0.9485 2.6538 -2.0260
H 1.9417 1.2716 -1.5507
H 1.1901 2.2707 -0.3166
H -1.1332 -0.1958 -3.0133
H -0.1763 1.2014 -3.5189
H 0.6267 -0.2852 -3.0043
H -0.1503 1.8417 1.3851

## C=Cn1cc(Br)c(/C=N\O)n1, C6H6BrN3O

Frequencies (harmonic, cm-1): 60, 70, 118, 144, 164, 194, 275, 291, 299, 448, 528, 533, 592, 605, 640, 700, 715, 729, 814, 881, 891, 912, 975, 980, 1014, 1067, 1106, 1175, 1316, 1331, 1371, 1391, 1407, 1456, 1471, 1555, 1567, 1641, 1704, 3183, 3200, 3220, 3277, 3285, 3521
Zero-point energy: 315.9 kJ/mol
Entropy at 298.15 K (vibrations below 60 cm^-1 counted as 60): 430.0 J/(mol K)
Rotational constants (GHz): 1.056, 0.538, 0.357

17
C=Cn1cc(Br)c(/C=N\O)n1 C6H6BrN3O
C -2.8588 -0.4972 -0.1578
C -1.9508 -0.8526 0.7443
N -0.5875 -0.5213 0.6592
C 0.3763 -0.8666 1.5506
C 1.5506 -0.3408 1.0779
Br 3.2322 -0.4767 1.8616
C 1.2148 0.3219 -0.1258
C 2.1117 1.0435 -1.0111
N 1.8366 1.6654 -2.1044
O 0.5335 1.6699 -2.5242
N -0.0959 0.1983 -0.3610
H -2.5948 0.0802 -1.0293
H -3.8845 -0.7941 -0.0141
H -2.1838 -1.4301 1.6258
H 0.1578 -1.4442 2.4307
H 3.1556 1.0762 -0.7326
H -0.0129 1.1683 -1.8899

## C=Cn1cc(C(=O)[C@@H]2C[C@H](NC(C)=O)c3nnccc32)c(C#N)n1, C16H14N6O2

Frequencies (harmonic, cm-1): 25, 31, 49, 55, 68, 77, 83, 96, 112, 117, 126, 152, 173, 178, 224, 228, 274, 278, 299, 317, 359, 381, 435, 456, 462, 477, 491, 501, 521, 538, 549, 594, 618, 628, 635, 668, 691, 699, 724, 732, 755, 771, 796, 808, 863, 883, 914, 924, 934, 981, 985, 989, 994, 1016, 1019, 1043, 1054, 1060, 1064, 1092, 1112, 1147, 1178, 1198, 1213, 1228, 1257, 1279, 1290, 1298, 1314, 1315, 1320, 1338, 1366, 1395, 1398, 1408, 1419, 1424, 1456, 1473, 1478, 1489, 1496, 1503, 1560, 1582, 1604, 1636, 1706, 1730, 1735, 2297, 3054, 3056, 3058, 3090, 3139, 3144, 3160, 3180, 3189, 3203, 3216, 3229, 3284, 3661
Zero-point energy: 755.9 kJ/mol
Entropy at 298.15 K (vibrations below 60 cm^-1 counted as 60): 637.9 J/(mol K)
Rotational constants (GHz): 0.341, 0.189, 0.160

38
C=Cn1cc(C(=O)[C@@H]2C[C@H](NC(C)=O)c3nnccc32)c(C#N)n1 C16H14N6O2
C 2.4145 2.1591 -3.6285
C 1.7262 1.7158 -2.5833
N 1.3627 0.3640 -2.4121
C 0.6860 -0.1318 -1.3565
C 0.5197 -1.4849 -1.5853
C -0.1512 -2.4939 -0.7554
O -0.2557 -3.6440 -1.1313
C -0.7062 -2.0794 0.6000
C -1.8883 -1.0774 0.5490
C -1.8196 -0.3035 1.8832
N -2.3587 1.0381 1.8491
C -1.7491 2.0514 1.1836
C -2.2968 3.4289 1.4399
O -0.8095 1.8580 0.4247
C -0.3543 -0.3856 2.2433
N 0.2206 0.3804 3.1500
N 1.5265 0.1980 3.3846
C 2.1844 -0.7458 2.7146
C 1.6122 -1.5930 1.7584
C 0.2760 -1.3926 1.5147
C 1.1582 -1.6950 -2.8376
C 1.3062 -2.9118 -3.5704
N 1.4411 -3.8855 -4.1803
N 1.6676 -0.5720 -3.3305
H 2.6544 3.2078 -3.6921
H 2.7359 1.4917 -4.4122
H 1.3772 2.3406 -1.7745
H 0.3565 0.5154 -0.5585
H -1.0309 -3.0130 1.0643
H -1.7529 -0.3719 -0.2678
H -2.8406 -1.5835 0.4125
H -2.3881 -0.8407 2.6447
H -3.0353 1.2862 2.5467
H -3.2771 3.4135 1.9102
H -1.5993 3.9527 2.0918
H -2.3500 3.9661 0.4977
H 3.2332 -0.8219 2.9650
H 2.2046 -2.3402 1.2481